Computed enthalpies of homolysis (gas phase, 298.15 K, some bonds left out, ±2 kJ/mol)

O=C(C=CC(O)CCO)C(F)(F)F:

| bond | radicals formed | enthalpy of homolysis (kJ/mol) |
| --- | --- | --- |
| C-F | O=C(C=CC(O)CCO)[C](F)F + [F] | 489.9 |
| C-H | O=C(C=[C]C(O)CCO)C(F)(F)F + [H] | 463.4 |
| C-H | O=C([C]=CC(O)CCO)C(F)(F)F + [H] | 461.1 |
| O-H | [O]C(C=CC(=O)C(F)(F)F)CCO + [H] | 451.3 |
| O-H | [O]CCC(O)C=CC(=O)C(F)(F)F + [H] | 445.2 |
| C-C | O=[C]C(F)(F)F + [CH]=CC(O)CCO | 429.1 |
| C-H | O=C(C=CC(O)[CH]CO)C(F)(F)F + [H] | 425.5 |
| C-C | [CH]=CC(=O)C(F)(F)F + O[CH]CCO | 413.5 |
| C-O | [CH2]CC(O)C=CC(=O)C(F)(F)F + [OH] | 402.3 |
| C-H | O=C(C=CC(O)C[CH]O)C(F)(F)F + [H] | 396.6 |
| C-C | [CH2]C(O)C=CC(=O)C(F)(F)F + [CH2]O | 375.1 |
| C-C | O=[C]C=CC(O)CCO + F[C](F)F | 352.8 |
| C-O | O=C(C=C[CH]CCO)C(F)(F)F + [OH] | 331.7 |
| C-H | O=C(C=C[C](O)CCO)C(F)(F)F + [H] | 281.3 |
| C-C | O=C(C=C[CH]O)C(F)(F)F + [CH2]CO | 256.7 |

O=C(C=CC(O)CF)C(F)(F)F:

| bond | radicals formed | enthalpy of homolysis (kJ/mol) |
| --- | --- | --- |
| C-F | O=C(C=CC(O)CF)[C](F)F + [F] | 487.6 |
| C-F | [CH2]C(O)C=CC(=O)C(F)(F)F + [F] | 474.9 |
| C-H | O=C([C]=CC(O)CF)C(F)(F)F + [H] | 463.7 |
| C-H | O=C(C=[C]C(O)CF)C(F)(F)F + [H] | 461.9 |
| O-H | [O]C(C=CC(=O)C(F)(F)F)CF + [H] | 459.3 |
| C-H | O=C(C=CC(O)[CH]F)C(F)(F)F + [H] | 427.6 |
| C-C | O=[C]C(F)(F)F + [CH]=CC(O)CF | 423.7 |
| C-C | [CH]=CC(=O)C(F)(F)F + O[CH]CF | 414.5 |
| C-C | O=[C]C=CC(O)CF + F[C](F)F | 353.3 |
| C-O | O=C(C=C[CH]CF)C(F)(F)F + [OH] | 330.1 |
| C-H | O=C(C=C[C](O)CF)C(F)(F)F + [H] | 285.4 |
| C-C | O=C(C=C[CH]O)C(F)(F)F + [CH2]F | 255.4 |

O=C(C=CC(O)Cc1ccccc1)C(F)F:

| bond | radicals formed | enthalpy of homolysis (kJ/mol) |
| --- | --- | --- |
| C-H | O=C(C=CC(O)Cc1cc[c]cc1)C(F)F + [H] | 473.2 |
| C-H | O=C(C=CC(O)Cc1c[c]ccc1)C(F)F + [H] | 471.9 |
| C-H | O=C(C=CC(O)Cc1[c]cccc1)C(F)F + [H] | 471.8 |
| C-H | O=C([C]=CC(O)Cc1ccccc1)C(F)F + [H] | 461.1 |
| O-H | [O]C(C=CC(=O)C(F)F)Cc1ccccc1 + [H] | 451.5 |
| C-F | O=C([CH]F)C=CC(O)Cc1ccccc1 + [F] | 451.0 |
| C-H | O=C(C=[C]C(O)Cc1ccccc1)C(F)F + [H] | 449.6 |
| C-C | [CH2]C(O)C=CC(=O)C(F)F + [c]1ccccc1 | 441.3 |
| C-C | O=[C]C(F)F + [CH]=CC(O)Cc1ccccc1 | 422.7 |
| C-C | [CH]=CC(=O)C(F)F + O[CH]Cc1ccccc1 | 417.6 |
| C-H | O=C(C=CC(O)Cc1ccccc1)[C](F)F + [H] | 391.4 |
| C-H | O=C(C=CC(O)[CH]c1ccccc1)C(F)F + [H] | 381.6 |
| C-C | O=[C]C=CC(O)Cc1ccccc1 + F[CH]F | 343.4 |
| C-O | O=C(C=C[CH]Cc1ccccc1)C(F)F + [OH] | 329.2 |
| C-H | O=C(C=C[C](O)Cc1ccccc1)C(F)F + [H] | 308.1 |
| C-C | O=C(C=C[CH]O)C(F)F + [CH2]c1ccccc1 | 201.6 |

O=C(C=CC(O)F)CCl:

| bond | radicals formed | enthalpy of homolysis (kJ/mol) |
| --- | --- | --- |
| C-H | O=C(C=[C]C(O)F)CCl + [H] | 456.5 |
| C-H | O=C([C]=CC(O)F)CCl + [H] | 450.1 |
| O-H | [O]C(F)C=CC(=O)CCl + [H] | 444.5 |
| C-C | [CH]=CC(=O)CCl + O[CH]F | 422.1 |
| C-C | O=[C]CCl + [CH]=CC(O)F | 398.4 |
| C-H | O=C([CH]Cl)C=CC(O)F + [H] | 373.3 |
| C-F | O=C(C=C[CH]O)CCl + [F] | 365.5 |
| C-O | O=C(C=C[CH]F)CCl + [OH] | 346.9 |
| C-C | O=[C]C=CC(O)F + [CH2]Cl | 334.2 |
| C-Cl | [CH2]C(=O)C=CC(O)F + [Cl] | 314.5 |

O=C(C=CC(O)O)C1CO1:

| bond | radicals formed | enthalpy of homolysis (kJ/mol) |
| --- | --- | --- |
| C-H | O=C(C=[C]C(O)O)C1CO1 + [H] | 455.8 |
| C-H | O=C([C]=CC(O)O)C1CO1 + [H] | 454.0 |
| O-H | [O]C(O)C=CC(=O)C1CO1 + [H] | 447.7 |
| C-H | O=C(C=CC(O)O)C1[CH]O1 + [H] | 436.7 |
| C-C | [CH]=CC(=O)C1CO1 + O[CH]O | 427.4 |
| C-C | O=[C]C1CO1 + [CH]=CC(O)O | 411.9 |
| C-H | O=C(C=CC(O)O)[C]1CO1 + [H] | 407.9 |
| C-C | O=[C]C=CC(O)O + [CH]1CO1 | 371.7 |
| C-O | O=C(C=C[CH]O)C1CO1 + [OH] | 292.3 |

O=C(C=CC(O)Oc1ccccc1)[N+](=O)[O-]:

| bond | radicals formed | enthalpy of homolysis (kJ/mol) |
| --- | --- | --- |
| C-H | O=C(C=CC(O)Oc1cc[c]cc1)[N+](=O)[O-] + [H] | 475.8 |
| C-H | O=C(C=CC(O)Oc1[c]cccc1)[N+](=O)[O-] + [H] | 473.9 |
| C-H | O=C(C=CC(O)Oc1c[c]ccc1)[N+](=O)[O-] + [H] | 472.5 |
| C-H | O=C(C=[C]C(O)Oc1ccccc1)[N+](=O)[O-] + [H] | 467.4 |
| C-H | O=C([C]=CC(O)Oc1ccccc1)[N+](=O)[O-] + [H] | 456.1 |
| O-H | [O]C(C=CC(=O)[N+](=O)[O-])Oc1ccccc1 + [H] | 453.4 |
| C-O | [O]C(O)C=CC(=O)[N+](=O)[O-] + [c]1ccccc1 | 427.1 |
| C-C | [CH]=CC(=O)[N+](=O)[O-] + O[CH]Oc1ccccc1 | 422.2 |
| C-O | O=C(C=C[CH]Oc1ccccc1)[N+](=O)[O-] + [OH] | 319.4 |
| C-H | O=C(C=C[C](O)Oc1ccccc1)[N+](=O)[O-] + [H] | 308.3 |
| C-N | O=[C]C=CC(O)Oc1ccccc1 + O=[N+][O-] | 210.2 |
| C-O | O=C(C=C[CH]O)[N+](=O)[O-] + [O]c1ccccc1 | 197.9 |